**Calculated geometry (gas phase, Å, at the energy minimum)**

**C[Si](C)(C)[C@@H]1C=C1C=O, C7H12OSi**

21
C7H12OSi
H 1.409 2.540 -0.519
H 1.991 -0.786 -1.663
H -2.111 0.481 -1.804
C -0.893 -2.085 2.228
H -1.480 1.115 1.234
C 0.629 2.158 -1.178
H 1.020 2.161 -2.196
H 1.248 -1.729 -0.373
H 1.037 0.726 2.927
H -1.574 -1.172 -1.512
H -0.434 -2.568 3.104
H 2.326 -0.390 0.021
H -0.885 -0.239 -2.846
O -1.679 -2.678 1.521
C -1.242 -0.179 -1.817
H -0.208 2.857 -1.143
Si 0.089 0.443 -0.669
C 0.285 0.288 2.298
C 1.548 -0.723 -0.668
C -0.598 0.494 1.072
C -0.479 -0.714 1.986

Rotational constants (GHz): 2.084, 0.898, 0.786

**N#C/C(=N/O)NS(=O)(=O)C1CC1, C5H7N3O3S**

19
C5H7N3O3S
H -1.762 -0.603 -1.379
O -1.344 -1.383 -3.296
C -0.306 0.099 1.571
C 0.186 -0.682 -1.897
N -0.840 -0.418 -1.007
H 1.510 -0.808 2.418
H -0.948 -0.710 1.885
O -2.230 1.158 0.217
H -1.360 -1.745 -4.185
C 1.552 -0.474 -1.505
N 2.651 -0.343 -1.173
C 0.268 1.029 2.609
O 0.120 1.799 -0.313
H 0.352 2.070 2.338
H 1.837 0.478 1.160
C 1.163 0.069 1.895
S -0.849 0.838 0.095
N 0.017 -1.201 -3.062
H -0.016 0.827 3.629

Rotational constants (GHz): 1.335, 0.679, 0.517

**C=CC/N=C(/COC(C)=O)OC, C8H13NO3**

25
C8H13NO3
H -0.809 1.994 1.291
H 0.578 -1.386 -2.346
O 1.076 2.312 -0.103
H -1.165 -0.345 4.093
C 1.165 -2.742 -0.859
O -0.631 -0.575 2.170
C 0.280 2.079 -0.973
H -0.122 -2.676 0.834
H -2.276 1.168 0.727
H 1.504 -2.888 -2.927
H 0.680 1.241 -2.858
C -1.196 1.236 0.612
H -0.365 2.656 -2.926
C 0.510 2.233 -2.442
C 1.079 -2.315 -2.116
C 0.608 -2.030 0.336
H 1.385 2.851 -2.611
N 0.007 -0.758 -0.020
O -0.972 1.623 -0.728
C -1.158 0.263 3.194
H -2.175 0.581 2.972
H -0.522 1.132 3.355
C -0.554 -0.102 0.898
H 1.406 -1.871 1.069
H 1.666 -3.679 -0.643

Rotational constants (GHz): 0.889, 0.833, 0.478

**C=CC/N=C(\COC(C)=O)OC, C8H13NO3**

25
C8H13NO3
C -0.890 -1.878 2.168
N -1.496 -1.049 -0.090
H -2.109 1.926 -2.165
H -0.827 -2.738 2.826
H -2.490 1.308 -0.529
H 1.179 -0.989 0.469
O -0.759 0.627 -1.441
H -0.361 -2.802 0.329
H 1.122 -1.685 -1.168
C -2.118 1.054 -1.519
C -0.695 -0.657 2.659
O 1.780 0.207 -1.109
H -2.063 -2.860 0.706
C 2.693 2.365 -1.054
H 2.228 2.643 -1.998
C 1.840 1.339 -0.376
H 3.672 1.947 -1.275
C 0.927 -0.797 -0.572
H 2.788 3.235 -0.415
C -1.190 -2.206 0.732
H -2.742 0.267 -1.936
O 1.270 1.472 0.675
C -0.543 -0.438 -0.655
H -0.478 -0.515 3.707
H -0.738 0.223 2.033

Rotational constants (GHz): 1.302, 0.672, 0.553